Reaction energies (computed, isolated molecules, 298.15 K, ±2 to 5 kJ/mol)

reaction,heat of reaction (kJ/mol),ΔG (kJ/mol)
C#CN1CCOC(CO)C1 → C#CN1CCOC(=C)C1 + O,39.1,-8.4
C#CN1CCOC(CO)C1 + [H][H] → C=CN1CCOC(CO)C1,-197.2,-158.3
C#CN1CCOC(CO)C1 + ClCl → C#CN1CCOC(C(O)Cl)C1 + Cl,-135.2,-132.1
C#CN1CCOC(CO)C1 + ClCl → C#CN1CC(Cl)OC(CO)C1 + Cl,-128.1,-125.5
C#CN1CCOC(CO)C1 + C → C#CN1CCOC(C)C1 + CO,24.2,15.3
C#CN1CCOC(CO)C1 → C#CN1CCOC(C=O)C1 + [H][H],87.0,48.5
N=C(CC(F)(F)F)OCOC(F)(F)F + C → CCC(=N)OCOC(F)(F)F + FC(F)F,22.3,13.6
N=C(CC(F)(F)F)OCOC(F)(F)F + ClCl → N=C(CC(F)(F)F)OC(Cl)OC(F)(F)F + Cl,-110.9,-107.7
N=C(CC(F)(F)F)OCOC(F)(F)F + C → CC(=N)OCOC(F)(F)F + CC(F)(F)F,-11.6,-21.3
N=C(CC(F)(F)F)OCOC(F)(F)F + [H][H] → NC(CC(F)(F)F)OCOC(F)(F)F,-73.1,-34.8
N=C(CC(F)(F)F)OCOC(F)(F)F + ClCl → N=C(OCOC(F)(F)F)C(Cl)C(F)(F)F + Cl,-93.8,-89.5
O=CCCC1CC1 + OO → O=C(O)CCC1CC1 + O,-371.8,-366.2
O=CCCC1CC1 + CO → COC(O)CCC1CC1,-48.7,3.4
O=CCCC1CC1 + C → CC1CC1 + CCC=O,11.9,3.1
O=CCCC1CC1 + [H][H] → OCCCC1CC1,-67.4,-30.4
O=CCCC1CC1 + NO → ON=CCCC1CC1 + O,-52.0,-47.8
O=CCCC1CC1 + CN → CN=CCCC1CC1 + O,-18.3,-12.7
O=CCCC1CC1 + ClCl → O=CCCC1(Cl)CC1 + Cl,-128.8,-124.6
O=CCCC1CC1 + [H][H] → CC(C)CCC=O,-155.6,-123.2
C=C(C)C1NC(=O)C1S + O → CC(CO)C1NC(=O)C1S,-33.5,11.6
C=C(C)C1NC(=O)C1S + Cl → CC(CCl)C1NC(=O)C1S,-51.8,-8.9
C=C(C)C1NC(=O)C1S + Br → CC(CBr)C1NC(=O)C1S,-65.1,-20.7
C=C(C)C1NC(=O)C1S + [H][H] → CC(C)C1NC(=O)C1S,-122.3,-87.5
C=C(C)C1NC(=O)C1S + ClCl → C=C(C)C1NC(=O)C1(S)Cl + Cl,-112.1,-110.4
C=C(C)C1NC(=O)C1S + C → C=CC + CC1NC(=O)C1S,24.7,13.8
C=C(C)C1NC(=O)C1S + BrBr → CC(Br)(CBr)C1NC(=O)C1S,-118.1,-67.8
C=C(C)C1NC(=O)C1S + C=CC=C → CC1(C2NC(=O)C2S)CC=CCC1,-162.5,-99.6
NC(=O)c1ccc(C2CC2)cn1 + ClCl → NC(=O)c1ccc(C2CC2Cl)cn1 + Cl,-111.2,-109.8
NC(=O)c1ccc(C2CC2)cn1 + [H][H] → CC(C)c1ccc(C(N)=O)nc1,-152.9,-120.2
NC(=O)c1ccc(C2CC2)cn1 + ClCl → NC(=O)c1ccc(C2(Cl)CC2)cn1 + Cl,-113.7,-111.4
NC(=O)c1ccc(C2CC2)cn1 + [H][H] → CCCc1ccc(C(N)=O)nc1,-148.8,-116.8
NC(=O)c1ccc(C2CC2)cn1 + ClCl → NC(=O)c1ncc(C2CC2)cc1Cl + Cl,-95.7,-92.9
NC(=O)c1ccc(C2CC2)cn1 + O[N+](=O)[O-] → NC(=O)c1ccc(C2CC2)c([N+](=O)[O-])n1 + O,-110.1,-105.0
NC(=O)c1ccc(C2CC2)cn1 + O → N + O=C(O)c1ccc(C2CC2)cn1,13.6,15.6
NC(=O)c1ccc(C2CC2)cn1 + ClCl → NC(=O)c1ccc(C2CC2)c(Cl)n1 + Cl,-125.4,-123.4
NCCC(CC=O)C(F)(F)F + C#N → N#CC(O)CC(CCN)C(F)(F)F,-59.7,-7.6
NCCC(CC=O)C(F)(F)F + ClCl → NC(Cl)CC(CC=O)C(F)(F)F + Cl,-147.9,-144.2
NCCC(CC=O)C(F)(F)F + OO → NCCC(CC(=O)O)C(F)(F)F + O,-364.9,-360.4
NCCC(CC=O)C(F)(F)F + ClCl → NCCC(Cl)(CC=O)C(F)(F)F + Cl,-96.9,-96.0
NCCC(CC=O)C(F)(F)F + C → CC(CC=O)CCN + FC(F)F,38.4,31.2
NCCC(CC=O)C(F)(F)F + CO → COC(O)CC(CCN)C(F)(F)F,-55.2,1.2
NCCC(CC=O)C(F)(F)F + C → CCCN + O=CCCC(F)(F)F,15.7,1.9
NCCC(CC=O)C(F)(F)F + CN → CN=CCC(CCN)C(F)(F)F + O,-20.5,-16.0
O=C(NCc1cn[nH]c1)Nc1cccc2cnc3nc[nH]c3c12 + ClCl → O=C(NCc1cn[nH]c1)Nc1cccc2cnc3nc(Cl)[nH]c3c12 + Cl,-96.8,-97.1
O=C(NCc1cn[nH]c1)Nc1cccc2cnc3nc[nH]c3c12 + ClCl → O=C(Nc1cccc2cnc3nc[nH]c3c12)NC(Cl)c1cn[nH]c1 + Cl,-115.8,-114.4
O=C(NCc1cn[nH]c1)Nc1cccc2cnc3nc[nH]c3c12 + O → Nc1cccc2cnc3nc[nH]c3c12 + O=C(O)NCc1cn[nH]c1,24.3,9.0
O=C(NCc1cn[nH]c1)Nc1cccc2cnc3nc[nH]c3c12 + O[N+](=O)[O-] → O=C(NCc1c[nH]nc1[N+](=O)[O-])Nc1cccc2cnc3nc[nH]c3c12 + O,-129.3,-116.9
O=C(NCc1cn[nH]c1)Nc1cccc2cnc3nc[nH]c3c12 + O[N+](=O)[O-] → O=C(NCc1cn[nH]c1)Nc1ccc([N+](=O)[O-])c2cnc3nc[nH]c3c12 + O,-85.1,-80.8
O=C(NCc1cn[nH]c1)Nc1cccc2cnc3nc[nH]c3c12 + O → NCc1cn[nH]c1 + O=C(O)Nc1cccc2cnc3nc[nH]c3c12,53.8,38.5
O=C(NCc1cn[nH]c1)Nc1cccc2cnc3nc[nH]c3c12 + ClCl → O=C(NCc1cn[nH]c1)Nc1ccc(Cl)c2cnc3nc[nH]c3c12 + Cl,-113.7,-109.3
O=C(NCc1cn[nH]c1)Nc1cccc2cnc3nc[nH]c3c12 + C → CNC(=O)Nc1cccc2cnc3nc[nH]c3c12 + Cc1cn[nH]c1,33.1,11.6
COC(=O)C1CCCC(C(=O)O)C1 + ClCl → COC(=O)C1CCCC(C(=O)O)C1Cl + Cl,-127.3,-124.1
COC(=O)C1CCCC(C(=O)O)C1 + C → COC(=O)C1CCCC(C)C1 + O=CO,35.8,27.8
COC(=O)C1CCCC(C(=O)O)C1 + ClCl → COC(=O)C1CCC(Cl)C(C(=O)O)C1 + Cl,-129.0,-126.8
COC(=O)C1CCCC(C(=O)O)C1 + C → CC1CCCC(C(=O)O)C1 + COC=O,35.1,26.7
COC(=O)C1CCCC(C(=O)O)C1 → COC(=O)C1CCCCC1 + O=C=O,-23.3,-68.2
COC(=O)C1CCCC(C(=O)O)C1 + CO → COC(=O)C1CCCC(C(=O)OC)C1 + O,-20.6,-15.7
COC(=O)C1CCCC(C(=O)O)C1 + CN → CNC(=O)C1CCCC(C(=O)OC)C1 + O,-29.3,-25.9
COC(=O)C1CCCC(C(=O)O)C1 + O → CO + O=C(O)C1CCCC(C(=O)O)C1,20.7,16.6